Heats of reaction (computed, gas phase, 298.15 K, ±0.3 to 1 kcal/mol):

reaction: type; heat of reaction (kcal/mol)
- C=O + CN -> C=NC + O: imine formation with methylamine; -7.3
- C=O + NO -> C=NO + O: oxime formation; -16.5
- C=O + CO -> COCO: addition of methanol to the carbonyl group; -14.3
- C=O + C#N -> N#CCO: addition of hydrogen cyanide to the carbonyl group; -16.9
- C=O + O -> OCO: hydration of the carbonyl group; -9.7
- C=O + [H][H] -> CO: hydrogenation of the C=O bond; -21.6
- Nc1nnccc1CNC1CCCCCC1 + ClCl -> Nc1nnccc1CNC1CCCCCC1Cl + Cl: chlorination of a saturated carbon; -31.4
- Nc1nnccc1CNC1CCCCCC1 + O[N+](=O)[O-] -> Nc1nnc([N+](=O)[O-])cc1CNC1CCCCCC1 + O: nitration of the aromatic ring with nitric acid; -28.1
- Nc1nnccc1CNC1CCCCCC1 + ClCl -> Nc1nnc(Cl)cc1CNC1CCCCCC1 + Cl: chlorination of the aromatic ring; -29.1
- Nc1nnccc1CNC1CCCCCC1 + C -> CNC1CCCCCC1 + Cc1ccnnc1N: exchange of groups with methane; 6.9
- Nc1nnccc1CNC1CCCCCC1 + ClCl -> Nc1nnccc1CNC1(Cl)CCCCCC1 + Cl: chlorination of a saturated carbon; -34.8
- Nc1nnccc1CNC1CCCCCC1 + ClCl -> Nc1nncc(Cl)c1CNC1CCCCCC1 + Cl: chlorination of the aromatic ring; -29.0
- Nc1nnccc1CNC1CCCCCC1 + O[N+](=O)[O-] -> Nc1nncc([N+](=O)[O-])c1CNC1CCCCCC1 + O: nitration of the aromatic ring with nitric acid; -24.4
- CS(=O)(=O)c1ccc2ccc(Cl)cc2n1 + ClCl -> O=S(=O)(CCl)c1ccc2ccc(Cl)cc2n1 + Cl: chlorination of a saturated carbon; -23.1
- CS(=O)(=O)c1ccc2ccc(Cl)cc2n1 + ClCl -> CS(=O)(=O)c1nc2cc(Cl)ccc2cc1Cl + Cl: chlorination of the aromatic ring; -24.2
- CS(=O)(=O)c1ccc2ccc(Cl)cc2n1 + O[N+](=O)[O-] -> CS(=O)(=O)c1cc([N+](=O)[O-])c2ccc(Cl)cc2n1 + O: nitration of the aromatic ring with nitric acid; -22.7
- CS(=O)(=O)c1ccc2ccc(Cl)cc2n1 + ClCl -> CS(=O)(=O)c1ccc2c(Cl)cc(Cl)cc2n1 + Cl: chlorination of the aromatic ring; -27.9
- CS(=O)(=O)c1ccc2ccc(Cl)cc2n1 + O[N+](=O)[O-] -> CS(=O)(=O)c1ccc2c([N+](=O)[O-])cc(Cl)cc2n1 + O: nitration of the aromatic ring with nitric acid; -23.8
- COC(=O)C1CC(Br)CO1 + ClCl -> COC(=O)C1(Cl)CC(Br)CO1 + Cl: chlorination of a saturated carbon; -30.4
- COC(=O)C1CC(Br)CO1 + O -> CO + O=C(O)C1CC(Br)CO1: hydrolysis of the C(=O)-O bond; 4.0
- COC(=O)C1CC(Br)CO1 -> COC(=O)C1CC=CO1 + Br: loss of hydrogen bromide; 13.7
- COC(=O)C1CC(Br)CO1 + ClCl -> COC(=O)C1CC(Br)C(Cl)O1 + Cl: chlorination of a saturated carbon; -33.5
- COC(=O)C1CC(Br)CO1 + C -> CC1CC(Br)CO1 + COC=O: exchange of groups with methane; 5.1
- COC(=O)C1CC(Br)CO1 + N -> COC(=O)C1CC(N)CO1 + Br: exchange of bromine for amino; 2.8
- COC(=O)C1CC(Br)CO1 -> COC(=O)C1C=CCO1 + Br: loss of hydrogen bromide; 16.2
- COC(=O)C1CC(Br)CO1 + Cl -> COC(=O)C1CC(Cl)CO1 + Br: exchange of bromine for chlorine; 1.8